Geometry, calculated (isolated molecules, Å, at the energy minimum):

44
C14H26N2S2
H 3.0317 0.1595 0.8273
H 2.7007 1.1620 -1.2921
H 0.1564 -1.9547 -0.5298
H -1.5706 -1.6300 -0.4722
H -2.5738 1.9105 2.6553
H -0.0396 -1.9755 1.4895
C 0.3055 -1.9853 -2.9908
C 2.0095 -0.1756 1.0145
H -4.2198 1.5799 2.1360
H 2.4822 0.3645 2.9253
H 0.4038 -0.2812 3.9577
C -3.0349 2.6096 0.6660
H 2.0174 -1.2646 0.8863
H 1.3344 -1.6625 3.3693
C -0.9529 -0.0024 1.3568
H -1.5529 -1.2225 -2.6228
S -2.7731 -0.1071 1.4163
H -1.1397 -1.6151 2.7877
C -0.3658 0.0948 -0.0791
C 0.7942 -0.7582 3.0566
H 3.4211 -0.7462 -2.1679
H 2.3024 -2.0775 -3.7147
H -0.8632 2.7627 0.8208
C 1.6656 -1.3429 -3.2148
H -3.7471 2.3743 -0.1261
N -0.6153 -1.1150 -2.2734
N 1.6503 0.2041 2.3778
H 1.1121 1.5649 0.2779
C -0.3635 -1.1817 2.1595
C 1.1285 0.5171 -0.0373
H 1.5498 -0.4990 -3.8988
C -0.6120 -1.2355 -0.8205
C -1.6394 2.6847 0.0571
H -3.2970 3.5973 1.0593
C 2.3595 -0.8566 -1.9427
H -1.5632 3.5839 -0.5539
H 2.3073 -1.6414 -1.1847
C -3.1833 1.6123 1.7996
H -0.1358 -2.2174 -3.9608
H -0.7001 0.9134 1.8924
S -1.2609 1.3412 -1.0988
H 1.1886 0.9575 -2.1404
H 0.4417 -2.9425 -2.4661
C 1.8413 0.4961 -1.4014
SMILES: C1CC[C@@H]2CNCC[C@@H]3SCCCS[C@@]23CNC1

44
C14H26N2S2
H -2.8375 -1.2124 -3.6844
S 1.7806 -1.1139 0.0251
H -1.5829 2.8839 -0.0885
N 0.5366 2.8029 0.1041
H -1.9509 1.1207 1.3231
H 1.4351 -0.2942 3.8889
H 2.6189 -2.8160 1.3735
H -0.1094 -0.1351 2.3688
C 2.1108 -1.8870 1.6323
H 1.1679 -2.1714 2.1040
C -2.3590 -1.5954 -1.6312
H -0.7175 -0.1023 -4.3151
H -2.7885 -0.6886 -1.1934
C -0.0545 0.6215 -1.0016
C -0.7925 2.8366 0.6739
H 3.3488 -1.7680 3.3644
C 0.1883 -0.2474 0.2570
H 0.5547 -1.0936 -2.2158
H 0.3826 2.4362 -1.9814
C -1.9393 -1.3276 -3.0718
H -0.6529 -1.9905 1.1835
H -3.1584 -2.3417 -1.6342
H -1.1189 0.8761 -0.9577
N -1.2479 -2.0576 -0.8004
C 0.1274 0.5809 1.5757
C 0.1945 -0.0792 -2.3642
H -1.1216 1.9473 2.6225
C -0.9457 -1.2973 0.3934
H -0.8715 3.7472 1.2651
H 0.8844 3.7297 -0.0851
C -1.0391 -0.1116 -3.2718
H -1.3470 -3.0331 -0.5804
C 0.7142 1.9440 -1.0544
C 2.2655 0.0684 3.2773
H 3.8458 -0.7038 2.0513
C -1.0152 1.6139 1.5909
H -1.8427 -0.7790 0.7559
H 1.7802 1.7281 -1.1591
H -1.4198 -2.2181 -3.4342
S 1.6693 1.3612 2.1559
H -1.6196 0.8057 -3.1261
H 2.9572 0.5805 3.9478
H 0.9909 0.4646 -2.8762
C 2.9787 -1.0846 2.5929
SMILES: C1CC[C@@H]2CNCC[C@@H]3SCCCS[C@]23CNC1

55
C18H33N3O
H 1.1724 1.5600 -2.9891
H 4.2874 1.3330 -0.8504
C -2.3451 -3.3313 1.4112
H -3.4271 -1.7585 0.4008
C 1.0256 -1.0231 -2.2212
H -2.4929 3.1204 1.0084
H -0.6886 1.7768 -1.9720
H -2.7666 1.4240 2.2715
H 0.8922 -0.5533 0.5001
H -0.2570 -0.2912 2.2126
H -3.1687 -1.1010 2.6322
C -1.5265 -0.2301 0.4822
H -0.5659 -2.6426 2.4020
H 1.9214 2.2636 -1.5559
C -0.7626 3.0691 -0.2677
H -3.3240 -3.7044 1.7242
C -2.5502 -2.3922 0.2332
C -1.7147 1.2356 2.5359
N 3.1690 -1.7811 -1.5200
H -2.7329 -2.9623 -0.6788
H -1.6802 1.1723 3.6253
C 4.0525 0.5495 -1.5735
C -1.3198 -0.1468 2.0041
H 1.2416 -0.8608 -3.2811
H 1.2542 1.1637 0.4746
H -1.7610 -4.1970 1.0966
H -2.1763 1.6640 -1.0611
H -1.9460 -0.9571 3.8669
O -1.4170 -1.5768 -0.0039
H -1.1013 3.8791 -0.9207
C -1.6427 -2.6421 2.5787
H 3.6128 -1.7100 -2.4296
H -1.2368 4.2763 1.4199
C 0.7901 0.3497 -0.1019
H 3.2839 0.4564 -3.5955
H 3.7815 2.0783 -3.1329
H -0.0525 -1.1006 -2.0873
C 1.6138 0.1192 -1.3802
N -0.6267 0.5593 -0.2852
C 1.7939 -2.2465 -1.7305
H -1.8089 -3.2279 3.4839
H 1.7772 -3.0901 -2.4187
C 3.3177 1.1645 -2.7637
H 3.1271 -0.4766 0.1129
C -1.0916 1.7474 -0.9558
C 3.0365 -0.4201 -0.9743
C 1.9115 1.3850 -2.2073
H 1.3857 -2.5850 -0.7757
N -0.8712 2.3561 2.1305
C -2.0921 -1.1989 2.8117
H -2.5419 0.1254 0.2616
H -0.6589 2.9031 2.9483
C -1.4048 3.2467 1.0990
H 0.3182 3.1788 -0.1611
H 4.9863 0.0498 -1.8328
SMILES: C1CC[C@@H]2CNCCCN(C[C@@]34CCC[C@@H]3NCC4)[C@H]2OC1

29
C9H18N2
H -1.7111 0.3011 -3.3174
H -0.6890 -1.4164 -1.8722
H 1.0130 0.8346 -0.7351
C -1.2499 0.5894 -2.3715
H 1.9257 -1.0855 3.0081
H -0.7693 1.5590 -2.5324
C 0.0559 0.5741 1.8132
H -2.3870 1.1935 0.8311
N 1.5103 0.6144 1.7839
H 2.4862 -0.9190 -0.6308
N 1.6072 -1.6808 1.0766
C -2.3020 0.7266 -1.2797
C 2.1113 -0.6964 1.9981
H -2.8333 -0.2236 -1.1688
H 3.1894 -0.5908 1.8642
C 1.4937 -1.2318 -0.3029
H -1.0683 -0.8689 0.6432
H -0.3210 -0.0502 2.6373
H 0.5594 -0.5391 -2.7362
C -1.6398 1.0962 0.0391
H -1.1633 2.0771 -0.0655
H -3.0459 1.4773 -1.5509
H 0.7212 -2.0401 1.4011
H 1.8627 1.2747 2.4628
C -0.5686 0.0937 0.4766
C -0.2044 -0.4370 -1.9609
C 0.4720 -0.1086 -0.6283
H 1.2323 -2.1140 -0.8910
H -0.2875 1.5906 2.0080
SMILES: C1CC[C@@H]2CNCNC[C@H]2C1

29
C9H18N2
H 1.2429 1.7351 -1.6924
C -1.2049 0.8077 0.5850
C 1.6315 -0.7403 0.4160
N -1.8255 -1.8320 -0.7111
H -3.6864 -1.3964 0.0886
H 0.0113 -2.7744 -0.9361
H 2.5162 2.5935 0.2436
H -0.8879 0.6829 -1.4844
H -0.3661 -2.2074 0.6700
H 3.3596 0.3805 1.0593
H -2.3538 -1.5737 1.2414
C 2.5946 0.4316 0.2831
H -1.3104 1.8705 0.8091
C 0.7559 1.7933 -0.7142
H 1.3777 1.8478 1.3510
H 0.9540 -0.7882 -1.6044
H -0.7990 0.3280 1.4886
C -2.6385 -1.1531 0.2663
C -0.4110 -1.9303 -0.3868
H -1.9838 -1.4503 -1.6337
H 1.1961 -0.7272 1.4208
H 0.2190 2.7439 -0.6862
H 2.1650 -1.6898 0.3256
H -3.2196 0.6838 0.8851
C 0.4974 -0.7020 -0.6114
N -2.5337 0.3019 0.2460
H 3.1117 0.3735 -0.6793
C -0.2468 0.6413 -0.6009
C 1.8345 1.7498 0.3613
SMILES: C1CC[C@H]2CNCNC[C@H]2C1

28
C9H17NO
H 2.1487 -2.5281 -0.7858
C 0.5945 -0.4345 -0.9147
H -1.7349 0.7560 -1.7230
H -0.5513 2.9336 0.0560
C -1.5591 1.3081 1.0295
C -0.3412 -0.7843 0.2462
H 0.4398 -1.1922 -1.6975
O 1.9576 -0.4996 -0.5005
C -0.9981 1.5299 -1.4897
C -0.4262 0.3203 1.3037
H 1.7311 -1.5616 1.9172
H -2.4830 0.7381 0.8914
H 3.3531 -1.7302 0.2615
C 0.4192 0.9572 -1.5089
H -0.4689 -2.3754 1.7158
H -0.0844 -2.9189 0.0873
H -2.2575 2.8154 -0.3129
H -1.3425 -0.9330 -0.1710
H -0.6010 -0.1369 2.2814
H -1.7136 1.9333 1.9115
C -1.3507 2.2229 -0.1730
H -1.0766 2.2694 -2.2882
C 2.2994 -1.7815 0.0024
N 1.5289 -2.1834 1.1438
H 0.8039 0.9334 -2.5288
H 0.5288 0.8478 1.3751
C 0.1064 -2.1322 0.8226
H 1.0778 1.6265 -0.9514
SMILES: C1CC[C@@H]2CNCO[C@@H]2CC1